## Conformers of C#CC[C@H]1C(=O)OC[C@@H]1CC#N, calculated (isolated molecules, atoms numbered as in the SMILES, hydrogens last, machine-learned potential, ±0.4 kJ/mol)

conformer	shape	ΔE (kJ/mol)
1	C2-C3-C4-C5 176°; C8-C9-C10-C11 -62°	0.00
2	C2-C3-C4-C5 174°; C8-C9-C10-C11 59°	1.12
3	C2-C3-C4-C5 -67°; C8-C9-C10-C11 -178°	4.79
4	C2-C3-C4-C5 -180°; C8-C9-C10-C11 65°	5.54
5	C2-C3-C4-C5 -65°; C8-C9-C10-C11 -177°	6.08